# Geometry (calculated, gas phase, Å, at the energy minimum)

## N#Cc1ccc(BCCCO)cc1, C10H12BNO

25
N#Cc1ccc(BCCCO)cc1
N -0.00 6.15 -0.11
C 0.13 5.00 -0.08
C 0.30 3.58 -0.04
C -0.36 2.78 -0.98
C -0.20 1.40 -0.93
C 0.61 0.79 0.04
B 0.80 -0.75 0.12
C 0.19 -1.76 -0.90
C 0.00 -3.18 -0.38
C -1.01 -3.24 0.74
O -2.26 -2.77 0.24
C 1.26 1.62 0.97
C 1.11 3.00 0.94
H -0.98 3.24 -1.73
H -0.72 0.79 -1.65
H 1.51 -1.16 1.00
H -0.73 -1.40 -1.35
H 0.92 -1.78 -1.72
H 0.95 -3.57 -0.00
H -0.33 -3.85 -1.18
H -1.11 -4.27 1.11
H -0.68 -2.62 1.58
H -2.90 -2.79 0.95
H 1.89 1.17 1.73
H 1.61 3.63 1.66

Rotational constants (GHz): 2.306, 0.289, 0.279

## CO[C@](O)(CC(=O)O)Cc1ccc(C#N)cc1, C12H13NO4

30
CO[C@](O)(CC(=O)O)Cc1ccc(C#N)cc1
C -3.13 0.35 -1.87
O -1.76 0.68 -2.03
C -0.96 0.58 -0.86
O -1.46 1.37 0.18
C 0.42 1.05 -1.32
C 0.36 2.47 -1.81
O -0.26 3.36 -1.27
O 1.10 2.68 -2.90
C -0.93 -0.87 -0.35
C 0.12 -1.12 0.70
C 1.26 -1.86 0.39
C 2.25 -2.08 1.34
C 2.09 -1.56 2.62
C 3.11 -1.79 3.61
N 3.93 -1.97 4.41
C 0.95 -0.83 2.95
C -0.03 -0.61 1.99
H -3.27 -0.73 -1.80
H -3.54 0.83 -0.99
H -3.63 0.71 -2.75
H -1.30 2.29 -0.07
H 0.79 0.41 -2.11
H 1.11 1.02 -0.48
H 1.02 3.61 -3.12
H -1.92 -1.08 0.06
H -0.77 -1.52 -1.21
H 1.38 -2.26 -0.61
H 3.13 -2.65 1.09
H 0.84 -0.43 3.95
H -0.90 -0.03 2.24

Rotational constants (GHz): 0.873, 0.237, 0.214

## C=C(C)CO/C=C/c1ccc(N)cc1, C12H15NO

29
C=C(C)CO/C=C/c1ccc(N)cc1
C 2.29 -4.38 0.97
C 1.22 -3.69 1.38
C 0.39 -4.09 2.56
C 0.77 -2.48 0.63
O 0.74 -1.38 1.53
C 0.35 -0.19 1.02
C -0.03 0.07 -0.24
C -0.43 1.40 -0.71
C -1.24 1.52 -1.84
C -1.66 2.76 -2.31
C -1.27 3.93 -1.66
N -1.73 5.18 -2.09
C -0.44 3.82 -0.53
C -0.03 2.58 -0.08
H 2.87 -4.06 0.12
H 2.61 -5.28 1.49
H -0.63 -4.30 2.25
H 0.80 -4.97 3.05
H 0.34 -3.27 3.28
H -0.24 -2.63 0.23
H 1.45 -2.26 -0.20
H 0.36 0.57 1.78
H -0.07 -0.73 -0.97
H -1.56 0.63 -2.35
H -2.29 2.82 -3.18
H -1.12 5.94 -1.84
H -1.97 5.21 -3.07
H -0.12 4.72 -0.02
H 0.64 2.54 0.78

Rotational constants (GHz): 2.902, 0.209, 0.204

## CC(=O)c1ccc(-c2cccs2)cc1, C12H10OS

24
CC(=O)c1ccc(-c2cccs2)cc1
C -3.41 -2.52 1.22
C -2.32 -2.62 0.18
O -2.25 -3.59 -0.56
C -1.33 -1.51 0.07
C -0.31 -1.61 -0.87
C 0.63 -0.60 -1.00
C 0.57 0.54 -0.19
C 1.57 1.60 -0.33
C 2.85 1.50 -0.83
C 3.55 2.73 -0.81
C 2.79 3.76 -0.31
S 1.23 3.23 0.14
C -0.46 0.64 0.75
C -1.40 -0.37 0.88
H -4.02 -3.42 1.17
H -4.03 -1.64 1.03
H -2.98 -2.41 2.21
H -0.27 -2.49 -1.50
H 1.40 -0.68 -1.75
H 3.27 0.57 -1.16
H 4.56 2.86 -1.15
H 3.07 4.79 -0.19
H -0.52 1.50 1.40
H -2.18 -0.27 1.62

Rotational constants (GHz): 2.205, 0.272, 0.245